**Calculated electron affinities of radicals (gas phase, 298.15 K, ±3 kJ/mol)**

radical,anion,electron affinity (kJ/mol)
CC(=O)O[CH]C(=O)Nc1cccc(CO)c1,CC(=O)O[CH-]C(=O)Nc1cccc(CO)c1,194
CC(=O)OCC(=O)Nc1cccc(C[O])c1,CC(=O)OCC(=O)Nc1cccc(C[O-])c1,233
[CH2]C(=O)OCC(=O)Nc1cccc(CO)c1,[CH2-]C(=O)OCC(=O)Nc1cccc(CO)c1,260
CC(=O)OCC(=O)[N]c1cccc(CO)c1,CC(=O)OCC(=O)[N-]c1cccc(CO)c1,299